**Electron affinities of radicals (computed, gas phase, 298.15 K, ±3 kJ/mol)**

radical: anion | electron affinity (kJ/mol)
CO[C](NC(=O)c1ccccc1)C(N)=O: CO[C-](NC(=O)c1ccccc1)C(N)=O | 132
COC(NC(=O)c1ccccc1)C([NH])=O: COC(NC(=O)c1ccccc1)C([NH-])=O | 329
COC([N]C(=O)c1ccccc1)C(N)=O: COC([N-]C(=O)c1ccccc1)C(N)=O | 334